Computed electron affinities of radicals (gas phase, 298.15 K, ±2 kJ/mol)

radical: anion; electron affinity (kJ/mol)
[NH]Cc1cccc(NC(=O)Cc2ccccc2)c1: [NH-]Cc1cccc(NC(=O)Cc2ccccc2)c1; 116
[NH]Cc1cccc(NC(=O)CF)c1: [NH-]Cc1cccc(NC(=O)CF)c1; 117
[NH]Cc1cccc(NC(=O)CS)c1: [NH-]Cc1cccc(NC(=O)CS)c1; 120
Nc1cccc(NC(=O)[CH]C2CC2)c1: Nc1cccc(NC(=O)[CH-]C2CC2)c1; 161
NCc1cccc(NC(=O)[CH]F)c1: NCc1cccc(NC(=O)[CH-]F)c1; 181
[NH]c1cccc(NC(=O)CC2CC2)c1: [NH-]c1cccc(NC(=O)CC2CC2)c1; 188
[NH]c1cccc(NC(=O)CC(F)(F)F)c1: [NH-]c1cccc(NC(=O)CC(F)(F)F)c1; 192
NCc1cccc(NC(=O)[CH]S)c1: NCc1cccc(NC(=O)[CH-]S)c1; 204
NCc1cccc(NC(=O)[CH]c2ccccc2)c1: NCc1cccc(NC(=O)[CH-]c2ccccc2)c1; 207
[NH]c1cccc(NC(=O)CC(=O)O)c1: [NH-]c1cccc(NC(=O)CC(=O)O)c1; 210
Nc1cccc([N]C(=O)CC2CC2)c1: Nc1cccc([N-]C(=O)CC2CC2)c1; 256
Nc1cccc(NC(=O)[CH]C(F)(F)F)c1: Nc1cccc(NC(=O)[CH-]C(F)(F)F)c1; 265
NCc1cccc([N]C(=O)Cc2ccccc2)c1: NCc1cccc([N-]C(=O)Cc2ccccc2)c1; 280
NCc1cccc(NC(=O)C[S])c1: NCc1cccc(NC(=O)C[S-])c1; 281
Nc1cccc([N]C(=O)CC(F)(F)F)c1: Nc1cccc([N-]C(=O)CC(F)(F)F)c1; 290
NCc1cccc([N]C(=O)CF)c1: NCc1cccc([N-]C(=O)CF)c1; 292
Nc1cccc(NC(=O)[CH]C(=O)O)c1: Nc1cccc(NC(=O)[CH-]C(=O)O)c1; 297
NCc1cccc([N]C(=O)CS)c1: NCc1cccc([N-]C(=O)CS)c1; 297
Nc1cccc([N]C(=O)CC(=O)O)c1: Nc1cccc([N-]C(=O)CC(=O)O)c1; 336
Nc1cccc(NC(=O)CC([O])=O)c1: Nc1cccc(NC(=O)CC(=O)[O-])c1; 416